Computed bond strengths (gas phase, 298.15 K, some bonds left out, ±0.4 kcal/mol)

CSC1CC1C=O:

| bond | radicals formed | bond dissociation enthalpy (kcal/mol) |
| --- | --- | --- |
| C-H | CSC1[CH]C1C=O + hydrogen atom ([H]) | 110.0 |
| C-H | CSC1C[C]1C=O + hydrogen atom ([H]) | 105.3 |
| C-H | CS[C]1CC1C=O + hydrogen atom ([H]) | 99.4 |
| C-C | CSC1[CH]C1 + formyl radical ([CH]=O) | 94.7 |
| C-H | [CH2]SC1CC1C=O + hydrogen atom ([H]) | 94.5 |
| C-H | CSC1CC1[C]=O + hydrogen atom ([H]) | 89.7 |
| C-S | C[S] + O=CC1[CH]C1 | 82.9 |
| C-S | methyl radical ([CH3]) + O=CC1CC1[S] | 71.5 |

trimethylsilylcyclopropane (C[Si](C)(C)C1CC1):

| bond | radicals formed | bond dissociation enthalpy (kcal/mol) |
| --- | --- | --- |
| C-H | C[Si](C)(C)C1[CH]C1 + hydrogen atom ([H]) | 107.3 |
| C-H | C[Si](C)(C)[C]1CC1 + hydrogen atom ([H]) | 102.1 |
| C-Si | C[Si](C)C + [CH]1CC1 | 99.7 |
| C-Si | methyl radical ([CH3]) + C[Si](C)C1CC1 | 92.7 |

ClC1CC1C1CC1:

| bond | radicals formed | bond dissociation enthalpy (kcal/mol) |
| --- | --- | --- |
| C-H | ClC1CC1C1[CH]C1 + hydrogen atom ([H]) | 108.4 |
| C-H | ClC1[CH]C1C1CC1 + hydrogen atom ([H]) | 107.8 |
| C-C | ClC1[CH]C1 + [CH]1CC1 | 107.0 |
| C-H | Cl[C]1CC1C1CC1 + hydrogen atom ([H]) | 104.7 |
| C-H | ClC1CC1[C]1CC1 + hydrogen atom ([H]) | 104.5 |
| C-H | ClC1C[C]1C1CC1 + hydrogen atom ([H]) | 103.0 |
| C-Cl | chlorine atom ([Cl]) + [CH]1CC1C1CC1 | 91.7 |

ClC1CC1Cl:

| bond | radicals formed | bond dissociation enthalpy (kcal/mol) |
| --- | --- | --- |
| C-H | ClC1[CH]C1Cl + hydrogen atom ([H]) | 108.9 |
| C-H | Cl[C]1CC1Cl + hydrogen atom ([H]) | 105.3 |
| C-Cl | chlorine atom ([Cl]) + ClC1[CH]C1 | 90.1 |